# Calculated proton affinities of O=Cc1nccc(C(F)(F)F)n1 (isolated molecules, 298.15 K, from a machine-learned potential, ±0.5 kcal/mol)

ion formed: atom | proton affinity (kcal/mol)
O=Cc1nc(C(F)(F)F)cc[nH+]1: N | 204.9
O=Cc1nccc(C(F)(F)F)[nH+]1: N | 203.2
[OH+]=Cc1nccc(C(F)(F)F)n1: O | 190.1